**Conformers (computed, gas phase, atoms numbered as in the SMILES, hydrogens last, from a machine-learned potential, ±0.1 kcal/mol)**

C=Cc1oc(CN)cc1[N+](=O)[O-]:

conformer: shape | ΔE (kcal/mol)
- 1: C1-C2-C3-O4 1°; O4-C5-C6-N7 65°; C5-C6-N7-H18 57°; C8-C9-N10-O11 0° | 0.00
- 2: C1-C2-C3-O4 0°; O4-C5-C6-N7 167°; C5-C6-N7-H18 169°; C8-C9-N10-O11 180° | 0.61
- 3: C1-C2-C3-O4 -1°; O4-C5-C6-N7 -66°; C5-C6-N7-H18 62°; C8-C9-N10-O11 2° | 1.19

C=Cc1oc(N)cc1O:

- 1: C1-C2-C3-O4 0°; O4-C5-N6-H13 -158°; C7-C8-O9-H16 180° | 0.00
- 2: C1-C2-C3-O4 -161°; O4-C5-N6-H13 30°; C7-C8-O9-H16 -168° | 0.82

C=Cc1oc(OC)cc1SC:

- 1: C1-C2-C3-O4 1°; O4-C5-O6-C7 -179°; C8-C9-S10-C11 73° | 0.00
- 2: C1-C2-C3-O4 2°; O4-C5-O6-C7 -2°; C8-C9-S10-C11 64° | 1.36
- 3: C1-C2-C3-O4 -178°; O4-C5-O6-C7 -179°; C8-C9-S10-C11 -106° | 1.85
- 4: C1-C2-C3-O4 -174°; O4-C5-O6-C7 5°; C8-C9-S10-C11 -111° | 3.33
- 5: C1-C2-C3-O4 -176°; O4-C5-O6-C7 2°; C8-C9-S10-C11 -73° | 3.68

CC(=O)Nc1cc(Br)oc1Br:

- 1: C1-C2-N4-C5 178°; C2-N4-C5-C6 2° | 0.00
- 2: C1-C2-N4-C5 0°; C2-N4-C5-C6 102° | 2.94
- 3: C1-C2-N4-C5 178°; C2-N4-C5-C6 -115° | 3.45
- 4: C1-C2-N4-C5 1°; C2-N4-C5-C6 0° | 3.92

CC(=O)Nc1cc(C(F)(F)F)c([N+](=O)[O-])o1:

- 1: C1-C2-N4-C5 -179°; C2-N4-C5-C6 0°; C6-C7-C8-F9 -119°; C7-C12-N13-O14 -180° | 0.00
- 2: C1-C2-N4-C5 0°; C2-N4-C5-C6 -1°; C6-C7-C8-F9 0°; C7-C12-N13-O14 1° | 3.36

CC(=O)Nc1cc(CN)c(C(N)=O)o1:

- 1: C1-C2-N4-C5 -180°; C2-N4-C5-C6 2°; C6-C7-C8-N9 -118°; C7-C8-N9-H22 58°; C7-C10-C11-N12 -13°; hydrogen bond N12-H···N9 1.99 Å | 0.00
- 2: C1-C2-N4-C5 178°; C2-N4-C5-C6 2°; C6-C7-C8-N9 -114°; C7-C8-N9-H22 53°; C7-C10-C11-N12 177°; hydrogen bond N9-H···O13 2.27 Å | 0.65
- 3: C1-C2-N4-C5 178°; C2-N4-C5-C6 -1°; C6-C7-C8-N9 -112°; C7-C8-N9-H22 -72°; C7-C10-C11-N12 176°; hydrogen bond N9-H···O13 2.24 Å | 1.31
- 4: C1-C2-N4-C5 -178°; C2-N4-C5-C6 1°; C6-C7-C8-N9 33°; C7-C8-N9-H22 69°; C7-C10-C11-N12 177° | 2.17
- 5: C1-C2-N4-C5 1°; C2-N4-C5-C6 -1°; C6-C7-C8-N9 114°; C7-C8-N9-H22 64°; C7-C10-C11-N12 -176°; hydrogen bond N9-H···O13 2.26 Å | 2.88